Molecules relaxed and distorted, calculated positions (Å). Atoms in the order of the SMILES, hydrogens last

C=C[C@@H]1NC(=O)[C@H]1c1ccc(N)cc1:

Relaxed:
atom,x (Å),y (Å),z (Å)
C1,3.869,-0.247,0.569
C2,2.978,-1.202,0.309
C3,1.576,-1.169,0.804
N4,1.084,-2.426,1.379
C5,0.018,-2.563,0.534
O6,-0.884,-3.357,0.482
C7,0.439,-1.317,-0.267
C8,-0.535,-0.187,-0.386
C9,-1.792,-0.227,0.214
C10,-2.659,0.856,0.127
C11,-2.291,2.009,-0.564
N12,-3.136,3.121,-0.601
C13,-1.033,2.053,-1.170
C14,-0.174,0.967,-1.084
H15,3.611,0.605,1.185
H16,4.874,-0.288,0.171
H17,3.247,-2.054,-0.305
H18,1.410,-0.309,1.453
H19,1.335,-2.928,2.214
H20,0.849,-1.595,-1.238
H21,-2.108,-1.120,0.735
H22,-3.633,0.802,0.596
H23,-4.111,2.900,-0.483
H24,-2.994,3.721,-1.396
H25,-0.732,2.940,-1.713
H26,0.794,1.018,-1.567

178.3 kcal/mol higher:
atom,x (Å),y (Å),z (Å)
C1,3.830,-0.181,0.790
C2,3.018,-1.230,0.303
C3,1.496,-1.098,0.927
N4,1.175,-2.431,1.418
C5,0.030,-2.569,0.570
O6,-0.937,-3.365,0.514
C7,0.362,-1.283,-0.162
C8,-0.651,-0.335,-0.532
C9,-1.710,-0.253,0.267
C10,-2.775,0.849,-0.020
C11,-2.322,2.006,-0.523
N12,-3.165,3.154,-0.445
C13,-1.080,2.124,-1.107
C14,-0.155,0.928,-0.988
H15,3.557,0.572,1.229
H16,4.873,-0.321,0.165
H17,3.202,-2.078,-0.384
H18,1.446,-0.323,1.396
H19,1.404,-2.936,2.107
H20,0.918,-1.471,-1.293
H21,-2.132,-0.990,0.736
H22,-3.540,0.886,0.532
H23,-4.064,2.852,-0.564
H24,-3.106,3.770,-1.314
H25,-0.721,2.831,-1.677
H26,0.891,1.018,-1.726

CCC/C=C\COP(=O)(OC)OC:

28.4 kcal/mol higher:
atom,x (Å),y (Å),z (Å)
C1,0.179,2.152,2.238
C2,0.465,1.297,3.464
C3,0.063,-0.168,3.261
C4,0.928,-0.844,2.243
C5,0.593,-1.243,1.012
C6,-0.759,-1.112,0.396
O7,-0.730,0.073,-0.881
P8,-0.348,-0.593,-2.116
O9,0.677,-1.631,-2.191
O10,-1.735,-0.969,-2.751
C11,-1.737,-1.656,-4.010
O12,-0.003,0.762,-2.836
C13,1.276,1.350,-2.565
H14,-0.886,2.146,2.003
H15,0.709,1.774,1.364
H16,0.481,3.186,2.399
H17,1.528,1.345,3.713
H18,-0.075,1.694,4.325
H19,-0.990,-0.212,2.983
H20,0.160,-0.700,4.210
H21,1.960,-0.991,2.546
H22,1.342,-1.691,0.372
H23,-1.507,-0.754,1.096
H24,-1.092,-2.066,-0.015
H25,-1.415,-0.982,-4.802
H26,-2.761,-1.968,-4.186
H27,-1.078,-2.519,-3.966
H28,1.387,2.178,-3.256
H29,2.066,0.618,-2.721
H30,1.305,1.718,-1.541

Relaxed:
atom,x (Å),y (Å),z (Å)
C1,0.179,2.152,2.238
C2,0.465,1.297,3.464
C3,0.063,-0.168,3.261
C4,0.928,-0.844,2.243
C5,0.593,-1.243,1.012
C6,-0.759,-1.112,0.396
O7,-0.735,-0.125,-0.668
P8,-0.348,-0.593,-2.116
O9,0.677,-1.631,-2.191
O10,-1.735,-0.969,-2.751
C11,-1.737,-1.656,-4.010
O12,-0.003,0.762,-2.836
C13,1.276,1.350,-2.565
H14,-0.886,2.146,2.003
H15,0.709,1.774,1.364
H16,0.481,3.186,2.399
H17,1.528,1.345,3.713
H18,-0.075,1.694,4.325
H19,-0.990,-0.212,2.983
H20,0.160,-0.700,4.210
H21,1.960,-0.991,2.546
H22,1.342,-1.691,0.372
H23,-1.507,-0.754,1.096
H24,-1.092,-2.066,-0.015
H25,-1.415,-0.982,-4.802
H26,-2.761,-1.968,-4.186
H27,-1.078,-2.519,-3.966
H28,1.387,2.178,-3.256
H29,2.066,0.618,-2.721
H30,1.305,1.718,-1.541

O=C[C@@H]1CC[C@@H](c2ccc(F)cc2)C1:

11.7 kcal/mol higher:
atom,x (Å),y (Å),z (Å)
O1,-3.134,1.949,1.646
C2,-2.616,0.968,2.118
C3,-1.132,0.749,2.285
C4,-0.286,1.973,1.884
C5,0.499,1.550,0.631
C6,-0.305,0.380,0.053
C7,0.405,-0.452,-0.980
C8,1.621,-1.080,-0.696
C9,2.270,-1.857,-1.646
C10,1.688,-2.000,-2.892
F11,2.312,-2.752,-3.817
C12,0.490,-1.397,-3.216
C13,-0.145,-0.623,-2.249
C14,-0.709,-0.379,1.320
H15,-3.241,0.112,2.441
H16,-0.980,0.441,3.322
H17,-0.952,2.805,1.662
H18,0.375,2.282,2.691
H19,0.627,2.360,-0.084
H20,1.495,1.195,0.906
H21,-1.395,0.867,-0.493
H22,2.072,-0.964,0.281
H23,3.210,-2.345,-1.434
H24,0.069,-1.533,-4.202
H25,-1.084,-0.144,-2.488
H26,0.158,-0.908,1.722
H27,-1.493,-1.117,1.145

Relaxed:
atom,x (Å),y (Å),z (Å)
O1,-3.134,1.949,1.646
C2,-2.616,0.968,2.118
C3,-1.132,0.749,2.285
C4,-0.286,1.973,1.884
C5,0.499,1.550,0.631
C6,-0.305,0.380,0.053
C7,0.405,-0.452,-0.980
C8,1.621,-1.080,-0.696
C9,2.270,-1.857,-1.646
C10,1.688,-2.000,-2.892
F11,2.312,-2.752,-3.817
C12,0.490,-1.397,-3.216
C13,-0.145,-0.623,-2.249
C14,-0.709,-0.379,1.320
H15,-3.241,0.112,2.441
H16,-0.980,0.441,3.322
H17,-0.952,2.805,1.662
H18,0.375,2.282,2.691
H19,0.627,2.360,-0.084
H20,1.495,1.195,0.906
H21,-1.213,0.785,-0.402
H22,2.072,-0.964,0.281
H23,3.210,-2.345,-1.434
H24,0.069,-1.533,-4.202
H25,-1.084,-0.144,-2.488
H26,0.158,-0.908,1.722
H27,-1.493,-1.117,1.145